Deprotonation enthalpies of SC1COC2OCCC12 (calculated, gas phase, 298.15 K, ±0.5 kcal/mol):

ion formed,atom,deprotonation enthalpy (kcal/mol)
[S-]C1COC2OCCC12,S,342.8